Conformers, computed (isolated molecules, atoms numbered as in the SMILES, hydrogens last, ±0.004 eV)

CC(=O)OCNS(=O)(=O)CN:

| conformer | shape | ΔE (eV) |
| --- | --- | --- |
| 1 | C1-C2-O4-C5 179°; C2-O4-C5-N6 -67°; O4-C5-N6-S7 -77°; C5-N6-S7-O8 0°; N6-S7-C10-N11 -62° | 0.000 |
| 2 | C1-C2-O4-C5 180°; C2-O4-C5-N6 177°; O4-C5-N6-S7 79°; C5-N6-S7-O8 -179°; N6-S7-C10-N11 -56° | 0.049 |
| 3 | C1-C2-O4-C5 -178°; C2-O4-C5-N6 -176°; O4-C5-N6-S7 -77°; C5-N6-S7-O8 -170°; N6-S7-C10-N11 180° | 0.081 |
| 4 | C1-C2-O4-C5 -176°; C2-O4-C5-N6 168°; O4-C5-N6-S7 -78°; C5-N6-S7-O8 136°; N6-S7-C10-N11 -180° | 0.115 |

CC(=O)OCNS(=O)(=O)CN(C)C:

| conformer | shape | ΔE (eV) |
| --- | --- | --- |
| 1 | C1-C2-O4-C5 180°; C2-O4-C5-N6 -69°; O4-C5-N6-S7 -77°; C5-N6-S7-O8 -39°; N6-S7-C10-N11 177° | 0.000 |
| 2 | C1-C2-O4-C5 180°; C2-O4-C5-N6 69°; O4-C5-N6-S7 79°; C5-N6-S7-O8 170°; N6-S7-C10-N11 180° | 0.000 |
| 3 | C1-C2-O4-C5 -179°; C2-O4-C5-N6 62°; O4-C5-N6-S7 78°; C5-N6-S7-O8 151°; N6-S7-C10-N11 55° | 0.021 |
| 4 | C1-C2-O4-C5 176°; C2-O4-C5-N6 -66°; O4-C5-N6-S7 -64°; C5-N6-S7-O8 93°; N6-S7-C10-N11 -59° | 0.025 |
| 5 | C1-C2-O4-C5 180°; C2-O4-C5-N6 -67°; O4-C5-N6-S7 -112°; C5-N6-S7-O8 29°; N6-S7-C10-N11 58° | 0.035 |

CC(=O)OCNS(=O)(=O)COC(C)=O:

| conformer | shape | ΔE (eV) |
| --- | --- | --- |
| 1 | C1-C2-O4-C5 -171°; C2-O4-C5-N6 -69°; O4-C5-N6-S7 -77°; C5-N6-S7-O8 -31°; N6-S7-C10-O11 58° | 0.000 |
| 2 | C1-C2-O4-C5 179°; C2-O4-C5-N6 -67°; O4-C5-N6-S7 -84°; C5-N6-S7-O8 158°; N6-S7-C10-O11 -53° | 0.094 |
| 3 | C1-C2-O4-C5 -180°; C2-O4-C5-N6 178°; O4-C5-N6-S7 -79°; C5-N6-S7-O8 -177°; N6-S7-C10-O11 55° | 0.149 |
| 4 | C1-C2-O4-C5 179°; C2-O4-C5-N6 -67°; O4-C5-N6-S7 -82°; C5-N6-S7-O8 9°; N6-S7-C10-O11 59° | 0.159 |
| 5 | C1-C2-O4-C5 179°; C2-O4-C5-N6 -68°; O4-C5-N6-S7 -72°; C5-N6-S7-O8 -19°; N6-S7-C10-O11 -59° | 0.178 |

CC(=O)OCS(=O)(=O)NCC(=O)O:

| conformer | shape | ΔE (eV) |
| --- | --- | --- |
| 1 | C1-C2-O4-C5 -171°; C2-O4-C5-S6 104°; O4-C5-S6-O7 -53°; C5-S6-N9-C10 -99°; S6-N9-C10-C11 -144° | 0.000 |
| 2 | C1-C2-O4-C5 178°; C2-O4-C5-S6 -178°; O4-C5-S6-O7 -175°; C5-S6-N9-C10 69°; S6-N9-C10-C11 -94° | 0.008 |
| 3 | C1-C2-O4-C5 179°; C2-O4-C5-S6 -176°; O4-C5-S6-O7 58°; C5-S6-N9-C10 99°; S6-N9-C10-C11 145° | 0.027 |
| 4 | C1-C2-O4-C5 -172°; C2-O4-C5-S6 97°; O4-C5-S6-O7 84°; C5-S6-N9-C10 -86°; S6-N9-C10-C11 85° | 0.041 |

CC(=O)OCS(=O)(=O)NCC(F)(F)F:

| conformer | shape | ΔE (eV) |
| --- | --- | --- |
| 1 | C1-C2-O4-C5 178°; C2-O4-C5-S6 -73°; O4-C5-S6-O7 -152°; C5-S6-N9-C10 67°; S6-N9-C10-C11 150°; hydrogen bond N9-H···O3 2.24 Å | 0.000 |
| 2 | C1-C2-O4-C5 178°; C2-O4-C5-S6 -72°; O4-C5-S6-O7 -17°; C5-S6-N9-C10 71°; S6-N9-C10-C11 150°; hydrogen bond N9-H···O3 2.19 Å | 0.001 |
| 3 | C1-C2-O4-C5 174°; C2-O4-C5-S6 -96°; O4-C5-S6-O7 166°; C5-S6-N9-C10 88°; S6-N9-C10-C11 -178° | 0.010 |
| 4 | C1-C2-O4-C5 -173°; C2-O4-C5-S6 81°; O4-C5-S6-O7 -18°; C5-S6-N9-C10 87°; S6-N9-C10-C11 -139° | 0.026 |
| 5 | C1-C2-O4-C5 174°; C2-O4-C5-S6 -104°; O4-C5-S6-O7 -175°; C5-S6-N9-C10 104°; S6-N9-C10-C11 -133° | 0.035 |

CC(=O)OCS(=O)(=O)NCC(N)=O:

| conformer | shape | ΔE (eV) |
| --- | --- | --- |
| 1 | C1-C2-O4-C5 -178°; C2-O4-C5-S6 71°; O4-C5-S6-O7 17°; C5-S6-N9-C10 -66°; S6-N9-C10-C11 -141°; hydrogen bond N9-H···O3 2.19 Å | 0.000 |
| 2 | C1-C2-O4-C5 177°; C2-O4-C5-S6 -97°; O4-C5-S6-O7 -57°; C5-S6-N9-C10 81°; S6-N9-C10-C11 94°; hydrogen bond N12-H···O8 2.05 Å | 0.007 |
| 3 | C1-C2-O4-C5 -171°; C2-O4-C5-S6 101°; O4-C5-S6-O7 -44°; C5-S6-N9-C10 -66°; S6-N9-C10-C11 94° | 0.020 |
| 4 | C1-C2-O4-C5 176°; C2-O4-C5-S6 -70°; O4-C5-S6-O7 -15°; C5-S6-N9-C10 69°; S6-N9-C10-C11 105°; hydrogen bond N9-H···O3 2.27 Å; hydrogen bond N12-H···O8 2.15 Å | 0.031 |
| 5 | C1-C2-O4-C5 -26°; C2-O4-C5-S6 -81°; O4-C5-S6-O7 -171°; C5-S6-N9-C10 66°; S6-N9-C10-C11 -102° | 0.087 |